**Computed bonds broken and formed (gas phase, 298.15 K, bond dissociation enthalpies in kJ/mol, from a machine-learned potential, ±2 kJ/mol)**

CN(C)CC#N + F (hydrogen fluoride) -> CF (fluoromethane) + CNCC#N
Broken: C-N in CN(C)CC#N 341.6, F-H in F (hydrogen fluoride) 570.3
Formed: C-F in CF (fluoromethane) 461.5, N-H in CNCC#N 405.5
ΔH = 911.9 - 867.0 = 44.9 kJ/mol

CC(C)(C)C1CC(C(F)(F)F)OC1=O + [H][H] (hydrogen) -> CC(C)C1CC(C(F)(F)F)OC1=O + C (methane)
Broken: C-C in CC(C)(C)C1CC(C(F)(F)F)OC1=O 363.4, H-H in [H][H] (hydrogen) 435.4
Formed: C-H in CC(C)C1CC(C(F)(F)F)OC1=O 406.2, C-H in C (methane) 438.0
ΔH = 798.8 - 844.2 = -45.4 kJ/mol

N#Cc1ccnc(O)c1 + O (water) -> OO (hydrogen peroxide) + N#Cc1ccncc1
Broken: O-C in N#Cc1ccnc(O)c1 483.7, O-H in O (water) 496.4
Formed: O-O in OO (hydrogen peroxide) 209.5, C-H in N#Cc1ccncc1 452.3
ΔH = 980.1 - 661.8 = 318.3 kJ/mol

COCC[SiH2]C=O + Cl (hydrogen chloride) -> COCCl + C[SiH2]C=O
Broken: C-C in COCC[SiH2]C=O 357.5, Cl-H in Cl (hydrogen chloride) 431.1
Formed: C-Cl in COCCl 349.0, C-H in C[SiH2]C=O 425.2
ΔH = 788.6 - 774.2 = 14.4 kJ/mol